Geometry (computed, isolated molecules, Å, at the energy minimum)

**CS/C=C\CC(N)=O, C5H9NOS**

17
CS/C=C\CC(N)=O C5H9NOS
C -0.745 1.915 2.352
S 0.240 1.303 0.974
C -1.034 0.607 -0.011
C -0.812 -0.052 -1.152
C 0.549 -0.304 -1.731
C 1.037 -1.704 -1.380
N 1.465 -1.848 -0.096
O 1.049 -2.614 -2.185
H -1.234 1.097 2.873
H -1.481 2.634 2.001
H -0.058 2.413 3.030
H -2.039 0.739 0.370
H -1.662 -0.462 -1.679
H 0.522 -0.244 -2.816
H 1.263 0.433 -1.358
H 1.281 -1.133 0.588
H 1.657 -2.781 0.221

Rotational constants (GHz): 4.144, 0.835, 0.754

**CC(=O)C[C@@H](Nc1ccccc1)C(=O)O, C11H13NO3**

28
CC(=O)C[C@@H](Nc1ccccc1)C(=O)O C11H13NO3
C 0.630 1.938 -3.299
C 0.673 1.582 -1.842
O 1.672 1.736 -1.168
C -0.599 1.020 -1.243
C -0.658 1.191 0.270
N 0.348 0.441 1.016
C 0.162 -0.954 1.141
C 1.242 -1.809 0.912
C 1.103 -3.181 1.077
C -0.119 -3.724 1.457
C -1.196 -2.874 1.685
C -1.060 -1.499 1.536
C -0.576 2.674 0.636
O -0.987 3.542 -0.085
O -0.061 2.917 1.843
H 0.141 1.153 -3.874
H 1.633 2.120 -3.672
H 0.030 2.843 -3.405
H -1.457 1.500 -1.710
H -0.646 -0.045 -1.492
H -1.643 0.872 0.614
H 1.253 0.643 0.607
H 2.193 -1.391 0.605
H 1.951 -3.826 0.897
H -0.231 -4.791 1.578
H -2.150 -3.280 1.993
H -1.903 -0.856 1.748
H 0.256 2.059 2.175

Rotational constants (GHz): 1.008, 0.370, 0.315

**CN(C)/C=C/C=C\C=C\C=O, C9H13NO**

24
CN(C)/C=C/C=C\C=C\C=O C9H13NO
C 1.512 -0.107 -3.725
N 0.560 0.143 -2.662
C 0.280 1.533 -2.390
C 0.532 -0.737 -1.618
C 0.118 -0.489 -0.351
C 0.060 -1.548 0.619
C -0.340 -1.456 1.912
C -0.799 -0.249 2.546
C -1.195 -0.159 3.833
C -1.646 1.117 4.374
O -2.017 1.291 5.517
H 2.511 0.270 -3.482
H 1.581 -1.178 -3.903
H 1.172 0.374 -4.639
H 1.048 1.991 -1.756
H -0.683 1.627 -1.891
H 0.234 2.075 -3.332
H 0.855 -1.739 -1.879
H -0.180 0.510 -0.065
H 0.377 -2.525 0.267
H -0.320 -2.349 2.522
H -0.833 0.659 1.952
H -1.193 -1.014 4.498
H -1.631 1.957 3.653

Rotational constants (GHz): 2.886, 0.317, 0.288

**CC[C@@H]1CC[C@@H](CC(C)=O)C1=O, C10H16O2**

28
CC[C@@H]1CC[C@@H](CC(C)=O)C1=O C10H16O2
C -1.543 -3.567 0.267
C -0.332 -2.709 0.604
C -0.473 -1.282 0.103
C -0.511 -1.092 -1.416
C -0.062 0.360 -1.633
C 1.050 0.553 -0.600
C 1.333 1.964 -0.121
C 0.197 2.571 0.677
C 0.439 3.946 1.238
O -0.838 1.972 0.874
C 0.668 -0.380 0.545
O 1.220 -0.405 1.619
H -2.450 -3.140 0.697
H -1.432 -4.578 0.657
H -1.690 -3.641 -0.811
H 0.568 -3.149 0.166
H -0.173 -2.684 1.682
H -1.370 -0.826 0.538
H -1.489 -1.294 -1.846
H 0.204 -1.777 -1.882
H -0.888 1.036 -1.419
H 0.279 0.546 -2.650
H 1.979 0.136 -1.005
H 2.218 1.976 0.519
H 1.555 2.629 -0.961
H 0.859 4.608 0.482
H -0.488 4.356 1.628
H 1.168 3.872 2.046

Rotational constants (GHz): 1.866, 0.538, 0.508